# Calculated bond lengths and angles (isolated molecules, atoms numbered as in the SMILES, hydrogens last)

## OB(O)/C=C/[C@@H]1C[C@@H]1c1ccncc1

bond,length (Å)
O1-B2,1.362
B2-O3,1.371
B2-C4,1.553
C4=C5,1.342
C5-C6,1.468
C6-C7,1.514
C7-C8,1.493
C8-C9,1.488
C9:C10,1.394
C10:C11,1.388
C11:N12,1.337
N12:C13,1.334
C13:C14,1.391
C8-C6,1.522
C14:C9,1.390
O1-H15,0.959
O3-H16,0.956
C4-H17,1.088
C5-H18,1.086
C6-H19,1.081
C7-H20,1.081
C7-H21,1.079
C8-H22,1.082
C10-H23,1.082
C11-H24,1.082
C13-H25,1.083
C14-H26,1.081

angle,value (degrees)
O1-B2-O3,117.6
O1-B2-C4,119.3
O3-B2-C4,123.2
B2-C4-C5,121.9
C4-C5-C6,124.9
C5-C6-C7,119.0
C5-C6-C8,119.7
C7-C6-C8,58.9
C6-C7-C8,60.8
C7-C8-C9,121.4
C7-C8-C6,60.3
C9-C8-C6,120.6
C8-C9-C10,120.7
C8-C9-C14,122.2

## OB(O)/C=C\[C@@H]1C[C@@H]1c1ccncc1

bond,length (Å)
O1-B2,1.371
B2-O3,1.365
B2-C4,1.555
C4=C5,1.345
C5-C6,1.468
C6-C7,1.513
C7-C8,1.492
C8-C9,1.487
C9:C10,1.390
C10:C11,1.392
C11:N12,1.334
N12:C13,1.337
C13:C14,1.387
C8-C6,1.526
C14:C9,1.395
O1-H15,0.956
O3-H16,0.960
C4-H17,1.087
C5-H18,1.087
C6-H19,1.078
C7-H20,1.079
C7-H21,1.081
C8-H22,1.082
C10-H23,1.081
C11-H24,1.083
C13-H25,1.082
C14-H26,1.082

angle,value (degrees)
O1-B2-O3,116.5
O1-B2-C4,121.4
O3-B2-C4,122.1
B2-C4-C5,128.1
C4-C5-C6,126.6
C5-C6-C7,118.2
C5-C6-C8,118.8
C7-C6-C8,58.8
C6-C7-C8,61.0
C7-C8-C9,122.1
C7-C8-C6,60.2
C9-C8-C6,120.6
C8-C9-C10,123.0
C8-C9-C14,120.0

## O[C@@H]1C[C@H]1/C=C\Br

bond,length (Å)
O1-C2,1.396
C2-C3,1.492
C3-C4,1.523
C4-C5,1.467
C5=C6,1.331
C6-Br7,1.884
C4-C2,1.497
O1-H8,0.959
C2-H9,1.084
C3-H10,1.079
C3-H11,1.080
C4-H12,1.080
C5-H13,1.086
C6-H14,1.077

angle,value (degrees)
O1-C2-C3,119.1
O1-C2-C4,115.4
C3-C2-C4,61.3
C2-C3-C4,59.5
C3-C4-C5,118.8
C3-C4-C2,59.2
C5-C4-C2,119.3
C4-C5-C6,127.2
C5-C6-Br7,123.8

## O[C@@H]1C[C@@H]1/C=C/Cc1ccccc1

bond,length (Å)
O1-C2,1.397
C2-C3,1.484
C3-C4,1.519
C4-C5,1.472
C5=C6,1.335
C6-C7,1.506
C7-C8,1.502
C8:C9,1.394
C9:C10,1.391
C10:C11,1.391
C11:C12,1.391
C12:C13,1.391
C4-C2,1.512
C13:C8,1.394
O1-H14,0.960
C2-H15,1.083
C3-H16,1.080
C3-H17,1.079
C4-H18,1.082
C5-H19,1.084
C6-H20,1.086
C7-H21,1.093
C7-H22,1.094
C9-H23,1.083
C10-H24,1.081
C11-H25,1.080
C12-H26,1.081
C13-H27,1.083

angle,value (degrees)
O1-C2-C3,116.0
O1-C2-C4,119.2
C3-C2-C4,60.9
C2-C3-C4,60.4
C3-C4-C5,119.4
C3-C4-C2,58.7
C5-C4-C2,119.5
C4-C5-C6,123.5
C5-C6-C7,125.6
C6-C7-C8,114.2
C7-C8-C9,120.7
C7-C8-C13,120.7
C9-C8-C13,118.6
C8-C9-C10,120.8

## O[C@@H]1C[C@H]1/C=C\Oc1ccccc1

bond,length (Å)
O1-C2,1.393
C2-C3,1.486
C3-C4,1.513
C4-C5,1.472
C5=C6,1.334
C6-O7,1.380
O7-C8,1.373
C8:C9,1.391
C9:C10,1.389
C10:C11,1.392
C11:C12,1.391
C12:C13,1.392
C4-C2,1.511
C13:C8,1.391
O1-H14,0.963
C2-H15,1.084
C3-H16,1.080
C3-H17,1.079
C4-H18,1.082
C5-H19,1.083
C6-H20,1.080
C9-H21,1.080
C10-H22,1.081
C11-H23,1.080
C12-H24,1.081
C13-H25,1.080

angle,value (degrees)
O1-C2-C3,116.6
O1-C2-C4,118.4
C3-C2-C4,60.6
C2-C3-C4,60.5
C3-C4-C5,121.1
C3-C4-C2,58.9
C5-C4-C2,120.4
C4-C5-C6,124.4
C5-C6-O7,124.2
C6-O7-C8,118.7
O7-C8-C9,116.5
O7-C8-C13,122.9
C9-C8-C13,120.6
C8-C9-C10,119.6

## O[C@@H]1C[C@@H]1/C=C\S

bond,length (Å)
O1-C2,1.392
C2-C3,1.489
C3-C4,1.509
C4-C5,1.482
C5=C6,1.335
C6-S7,1.762
C4-C2,1.516
O1-H8,0.963
C2-H9,1.083
C3-H10,1.080
C3-H11,1.079
C4-H12,1.084
C5-H13,1.083
C6-H14,1.080
S7-H15,1.336

angle,value (degrees)
O1-C2-C3,115.9
O1-C2-C4,119.3
C3-C2-C4,60.3
C2-C3-C4,60.7
C3-C4-C5,120.4
C3-C4-C2,59.0
C5-C4-C2,119.6
C4-C5-C6,122.8
C5-C6-S7,121.4